Relaxed molecules, computed positions (Å). Atoms in the order of the SMILES, hydrogens last

N1: at (-2.215, -3.125, 1.433)
N2: at (-2.213, -2.171, 0.810)
C3: at (-2.154, -1.076, 0.111)
C4: at (-0.894, -0.371, -0.034)
C5: at (0.294, -0.824, 0.551)
C6: at (1.479, -0.125, 0.384)
C7: at (1.504, 1.060, -0.351)
S8: at (2.992, 1.975, -0.625)
C9: at (0.324, 1.522, -0.932)
C10: at (-0.856, 0.809, -0.785)
H11: at (-3.081, -0.749, -0.327)
H12: at (0.299, -1.736, 1.134)
H13: at (2.390, -0.507, 0.822)
H14: at (3.566, 1.692, 0.548)
H15: at (0.329, 2.444, -1.494)
H16: at (-1.762, 1.179, -1.245)

Bonds of each atom but hydrogen, with their lengths:
N1: N2 1.139
N2: N1 1.139, C3 1.300
C3: N2 1.300, C4 1.451, H11 1.076
C4: C3 1.451, C5 1.400, C10 1.399
C5: C4 1.400, C6 1.386, H12 1.082
C6: C5 1.386, C7 1.395, H13 1.081
C7: C6 1.395, S8 1.768, C9 1.394
S8: C7 1.768, H14 1.336
C9: C7 1.394, C10 1.386, H15 1.080
C10: C4 1.399, C9 1.386, H16 1.081

Double bonds: N1=N2, N2=C3
Aromatic bonds: C4:C5, C4:C10, C5:C6, C6:C7, C7:C9, C9:C10

SMILES: [N-]=[N+]=Cc1ccc(S)cc1


C1: at (3.870, -1.176, 1.100)
O2: at (2.772, -1.319, 0.193)
C3: at (1.621, -0.780, 0.621)
O4: at (1.489, -0.216, 1.674)
C5: at (0.534, -0.991, -0.417)
O6: at (-0.705, -0.491, -0.026)
C7: at (-0.781, 0.926, -0.062)
C8: at (-2.238, 1.286, 0.071)
C9: at (-3.019, 0.913, -1.160)
O10: at (-2.569, 0.807, -2.269)
O11: at (-4.328, 0.742, -0.888)
H12: at (3.636, -1.645, 2.052)
H13: at (4.087, -0.124, 1.265)
H14: at (4.708, -1.671, 0.624)
H15: at (0.874, -0.547, -1.360)
H16: at (0.426, -2.062, -0.577)
H17: at (-0.203, 1.355, 0.756)
H18: at (-0.392, 1.290, -1.017)
H19: at (-2.349, 2.363, 0.209)
H20: at (-2.676, 0.800, 0.941)
H21: at (-4.756, 0.541, -1.729)

Bonds of each atom but hydrogen, with their lengths:
C1: O2 1.431, H12 1.087, H13 1.087, H14 1.083
O2: C1 1.431, C3 1.341
C3: O2 1.341, O4 1.202, C5 1.518
O4: C3 1.202
C5: C3 1.518, O6 1.392, H15 1.096, H16 1.088
O6: C5 1.392, C7 1.419
C7: O6 1.419, C8 1.507, H17 1.090, H18 1.094
C8: C7 1.507, C9 1.505, H19 1.091, H20 1.089
C9: C8 1.505, O10 1.202, O11 1.348
O10: C9 1.202
O11: C9 1.348, H21 0.965

Double bonds: C3=O4, C9=O10

SMILES: COC(=O)COCCC(=O)O